A distorted molecule: calculated positions (nm), relaxed positions (nm), forces (kJ/mol/nm, ±9) and work on the way back, half of force times distance (kJ/mol); atoms in the order of the SMILES, hydrogens last

**NC(=O)COC(=O)OCc1ccccc1**

atom x y z x0 y0 z0 Fx Fy Fz work
N1 -0.1466 -0.2125 0.3639 -0.1533 -0.2075 0.3814 3451 5207 8137 72.7
C2 -0.2212 -0.2600 0.2711 -0.2168 -0.2668 0.2782 -102 -4543 1040 18.9
O3 -0.2688 -0.3763 0.2967 -0.2758 -0.3727 0.2857 -243 3051 -2308 19.0
C4 -0.2099 -0.1787 0.1479 -0.2122 -0.1938 0.1456 24512 -8696 6934 29.5
O5 -0.1349 -0.0715 0.1557 -0.1377 -0.0724 0.1597 1598 -1419 7744 13.9
C6 -0.1347 -0.0063 0.0580 -0.1314 0.0016 0.0485 254 7904 -11674 87.1
O7 -0.1940 -0.0324 -0.0520 -0.1815 -0.0271 -0.0569 2072 1157 3725 6.9
O8 -0.0517 0.1163 0.0771 -0.0616 0.1111 0.0767 -2608 -3286 1285 21.2
C9 -0.0406 0.1992 -0.0363 -0.0381 0.1985 -0.0364 1728 404 624 2.0
C10 0.0865 0.1436 -0.1081 0.0800 0.1533 -0.1168 -8963 1224 -3830 51.7
C11 0.0565 0.0991 -0.2396 0.0625 0.0788 -0.2332 1208 -4929 -1130 50.0
C12 0.1698 0.0391 -0.3092 0.1728 0.0360 -0.3062 -3330 1860 605 -7.0
C13 0.2858 0.0791 -0.2552 0.3013 0.0673 -0.2633 7614 -3636 -5037 100.9
C14 0.3170 0.1503 -0.1489 0.3194 0.1415 -0.1469 1502 1840 2993 -3.3
C15 0.2014 0.1893 -0.0799 0.2091 0.1843 -0.0742 6008 -872 -1062 22.3
H16 -0.0978 -0.1039 0.3654 -0.1052 -0.1205 0.3690 -2050 -4102 -377 41.0
H17 -0.1655 -0.2475 0.4754 -0.1538 -0.2536 0.4704 720 894 -4442 12.6
H18 -0.2814 -0.1778 0.1216 -0.3139 -0.1724 0.1138 -28201 2772 -10429 506.4
H19 -0.1722 -0.2517 0.0619 -0.1655 -0.2584 0.0716 55 1103 1748 5.0
H20 -0.1342 0.1993 -0.0896 -0.1283 0.2026 -0.0968 33 -282 -691 2.1
H21 -0.0255 0.3054 0.0018 -0.0197 0.2953 0.0094 25 -1327 -276 5.7
H22 -0.0371 0.0456 -0.2732 -0.0376 0.0536 -0.2653 387 1513 817 9.2
H23 0.1632 -0.0215 -0.3997 0.1585 -0.0217 -0.3965 -65 341 359 0.7
H24 0.3954 0.0355 -0.3184 0.3870 0.0343 -0.3201 -3181 1089 1648 11.3
H25 0.4287 0.1722 -0.1072 0.4192 0.1663 -0.1134 -2973 -443 -1323 19.5
H26 0.2188 0.2414 -0.0008 0.2230 0.2424 0.0162 552 3172 4917 44.5

Sum of the work: 1143.8 kJ/mol. Energy above the relaxed shape: 1047.0 kJ/mol